## Calculated conformers of CP(C)/C=C\Cc1cccs1 (isolated molecules, atoms numbered as in the SMILES, hydrogens last, ±0.004 eV)

conformer,shape,energy above the lowest (eV)
1,C1-P2-C4-C5 -140°; C4-C5-C6-C7 -111°; C5-C6-C7-C8 -132°,0.000
2,C1-P2-C4-C5 -139°; C4-C5-C6-C7 -109°; C5-C6-C7-C8 31°,0.021
3,C1-P2-C4-C5 -142°; C4-C5-C6-C7 -106°; C5-C6-C7-C8 30°,0.022
4,C1-P2-C4-C5 -110°; C4-C5-C6-C7 97°; C5-C6-C7-C8 -102°,0.025
5,C1-P2-C4-C5 139°; C4-C5-C6-C7 106°; C5-C6-C7-C8 -94°,0.027